Computed reaction thermochemistry (gas phase, 298.15 K, ±0.6 kcal/mol):

reaction: reaction enthalpy (kcal/mol)
- CC(=O)n1ncc(O)n1 + methane, C -> ethane, CC + O=Cn1ncc(O)n1: 9.7
- CC(=O)n1ncc(O)n1 + water, O -> CC(O)(O)n1ncc(O)n1: -2.1
- CC(=O)n1ncc(O)n1 + hydrogen, [H][H] -> CC(O)n1ncc(O)n1: -11.6
- CC(=O)n1ncc(O)n1 + nitric acid, O[N+](=O)[O-] -> CC(=O)n1nc(O)c([N+](=O)[O-])n1 + water, O: -23.4